## Conformers (calculated, gas phase, atoms numbered as in the SMILES, hydrogens last, ±0.1 kcal/mol)

### CC[C@@](O)(C#N)CSC

{"conformer": "1", "shape": "C1-C2-C3-O4 -60°; C2-C3-O4-H15 -168°; C2-C3-C7-S8 169°; C3-C7-S8-C9 89°", "delta_e_kcal_per_mol": 0.00}
{"conformer": "2", "shape": "C1-C2-C3-O4 -177°; C2-C3-O4-H15 -170°; C2-C3-C7-S8 168°; C3-C7-S8-C9 90°", "delta_e_kcal_per_mol": 0.44}
{"conformer": "3", "shape": "C1-C2-C3-O4 -179°; C2-C3-O4-H15 -177°; C2-C3-C7-S8 166°; C3-C7-S8-C9 -98°", "delta_e_kcal_per_mol": 2.22}
{"conformer": "4", "shape": "C1-C2-C3-O4 177°; C2-C3-O4-H15 53°; C2-C3-C7-S8 53°; C3-C7-S8-C9 83°", "delta_e_kcal_per_mol": 2.83}
{"conformer": "5", "shape": "C1-C2-C3-O4 -175°; C2-C3-O4-H15 -66°; C2-C3-C7-S8 69°; C3-C7-S8-C9 104°", "delta_e_kcal_per_mol": 3.22}

### CC[C@@](O)(C#N)C[Si](C)(C)C

{"conformer": "1", "shape": "C1-C2-C3-O4 180°; C2-C3-O4-H17 52°; C2-C3-C7-Si8 164°; C3-C7-Si8-C9 44°", "delta_e_kcal_per_mol": 0.00}
{"conformer": "2", "shape": "C1-C2-C3-O4 -55°; C2-C3-O4-H17 -173°; C2-C3-C7-Si8 -54°; C3-C7-Si8-C9 80°", "delta_e_kcal_per_mol": 0.55}
{"conformer": "3", "shape": "C1-C2-C3-O4 -59°; C2-C3-O4-H17 56°; C2-C3-C7-Si8 -178°; C3-C7-Si8-C9 -168°", "delta_e_kcal_per_mol": 0.60}
{"conformer": "4", "shape": "C1-C2-C3-O4 63°; C2-C3-O4-H17 -176°; C2-C3-C7-Si8 -55°; C3-C7-Si8-C9 -45°", "delta_e_kcal_per_mol": 0.93}
{"conformer": "5", "shape": "C1-C2-C3-O4 180°; C2-C3-O4-H17 58°; C2-C3-C7-Si8 58°; C3-C7-Si8-C9 45°", "delta_e_kcal_per_mol": 1.05}

### CC[C@@](O)(C#N)Cc1ccc(C#N)cc1

{"conformer": "1", "shape": "C1-C2-C3-O4 -59°; C2-C3-O4-H21 -179°; C2-C3-C7-C8 176°; C3-C7-C8-C9 88°", "delta_e_kcal_per_mol": 0.00}
{"conformer": "2", "shape": "C1-C2-C3-O4 60°; C2-C3-O4-H21 -180°; C2-C3-C7-C8 177°; C3-C7-C8-C9 87°", "delta_e_kcal_per_mol": 1.01}
{"conformer": "3", "shape": "C1-C2-C3-O4 -59°; C2-C3-O4-H21 60°; C2-C3-C7-C8 -57°; C3-C7-C8-C9 98°", "delta_e_kcal_per_mol": 1.13}
{"conformer": "4", "shape": "C1-C2-C3-O4 -61°; C2-C3-O4-H21 55°; C2-C3-C7-C8 55°; C3-C7-C8-C9 -103°", "delta_e_kcal_per_mol": 1.47}
{"conformer": "5", "shape": "C1-C2-C3-O4 -177°; C2-C3-O4-H21 52°; C2-C3-C7-C8 53°; C3-C7-C8-C9 71°", "delta_e_kcal_per_mol": 1.52}

### CC[C@@](O)(C#N)Cc1ccco1

{"conformer": "1", "shape": "C1-C2-C3-O4 -57°; C2-C3-O4-H18 -167°; C2-C3-C7-C8 -176°; C3-C7-C8-C9 117°", "delta_e_kcal_per_mol": 0.00}
{"conformer": "2", "shape": "C1-C2-C3-O4 -175°; C2-C3-O4-H18 -167°; C2-C3-C7-C8 -178°; C3-C7-C8-C9 113°", "delta_e_kcal_per_mol": 0.41}
{"conformer": "3", "shape": "C1-C2-C3-O4 63°; C2-C3-O4-H18 -169°; C2-C3-C7-C8 -173°; C3-C7-C8-C9 116°", "delta_e_kcal_per_mol": 0.91}
{"conformer": "4", "shape": "C1-C2-C3-O4 -59°; C2-C3-O4-H18 -77°; C2-C3-C7-C8 55°; C3-C7-C8-C9 -118°", "delta_e_kcal_per_mol": 1.45}
{"conformer": "5", "shape": "C1-C2-C3-O4 -60°; C2-C3-O4-H18 176°; C2-C3-C7-C8 -59°; C3-C7-C8-C9 -83°", "delta_e_kcal_per_mol": 1.47}